Enthalpies of isomers (calculated, isolated molecules, 298.15 K)

C5H8BNO3 (±0.8 kJ/mol):

| isomer | enthalpy above the lowest of these (kJ/mol) |
| --- | --- |
| C#C[C@H]1C[C@]1(NO)B(O)O | 0.0 |
| C#C[C@H]1C[C@@]1(NO)B(O)O | 0.1 |

C12H14N4O2 (±3 kJ/mol):

| isomer | enthalpy above the lowest of these (kJ/mol) |
| --- | --- |
| O=C(Nc1ccc2nnoc2c1)NC1CCCC1 | 0.0 |
| CN(C)c1ccc2c(NN)cccc2c1[N+](=O)[O-] | 304.7 |

C8H11NO2 (±2 kJ/mol):

| isomer | enthalpy above the lowest of these (kJ/mol) |
| --- | --- |
| COC(=O)[C@H]1CCC[C@@H]1C#N | 0.0 |
| C=C[C@H](CC#N)OC(=O)CC | 50.6 |
| N/C=C/C=C/C=C/CC(=O)O | 70.0 |
| C=C[C@H](CC#N)O/C=C\OC | 248.7 |
| C=C/C=N/OC(=O)CCC=C | 252.6 |